**Reaction energies (calculated, isolated molecules, 298.15 K, ±3 kJ/mol)**

| reaction | heat of reaction (kJ/mol) |
| --- | --- |
| COC(=O)CNC(=O)OC[N+](=O)[O-] + O → COC(=O)CN + O=C(O)OC[N+](=O)[O-] | 41.8 |
| COC(=O)CNC(=O)OC[N+](=O)[O-] + ClCl → COC(=O)C(Cl)NC(=O)OC[N+](=O)[O-] + Cl | -109.3 |
| COC(=O)CNC(=O)OC[N+](=O)[O-] + ClCl → O=C(CNC(=O)OC[N+](=O)[O-])OCCl + Cl | -114.1 |
| COC(=O)CNC(=O)OC[N+](=O)[O-] + O → COC(=O)CNC(=O)O + O=[N+]([O-])CO | 2.0 |
| COC(=O)CNC(=O)OCc1ccccc1 + ClCl → COC(=O)CNC(=O)OCc1cccc(Cl)c1 + Cl | -123.3 |
| COC(=O)CNC(=O)OCc1ccccc1 + O[N+](=O)[O-] → COC(=O)CNC(=O)OCc1ccc([N+](=O)[O-])cc1 + O | -128.0 |
| COC(=O)CNC(=O)OCc1ccccc1 + O → COC(=O)CNC(=O)O + OCc1ccccc1 | 16.0 |
| COC(=O)CNC(=O)OCc1ccccc1 + ClCl → COC(=O)CNC(=O)OCc1ccc(Cl)cc1 + Cl | -121.2 |
| COC(=O)COC(=O)NCBr + ClCl → COC(=O)C(Cl)OC(=O)NCBr + Cl | -102.7 |
| COC(=O)COC(=O)NCBr + Cl → COC(=O)COC(=O)NCCl + Br | 7.1 |
| COC(=O)COC(=O)NCBr + O → COC(=O)CO + O=C(O)NCBr | 3.2 |
| COC(=O)COC(=O)NCBr + C → COC(=O)NCBr + COC(C)=O | 5.5 |